## Reaction enthalpies from bond strengths (computed, gas phase, 298.15 K, bond dissociation enthalpies in kcal/mol, ±0.5 kcal/mol)

Cc1nonc1Cl + hydrogen peroxide (OO) → Oc1nonc1Cl + methanol (CO)
Broken: C-C in Cc1nonc1Cl 115.2, O-O in hydrogen peroxide (OO) 50.1
Formed: C-O in Oc1nonc1Cl 118.8, C-O in methanol (CO) 91.8
ΔH = 165.3 - 210.6 = -45.3 kcal/mol